# Reaction enthalpies from bond strengths, computed (gas phase, 298.15 K, bond dissociation enthalpies in kJ/mol, ±2 kJ/mol)

COC(CP(C)C)OC + chloromethane (CCl) → methane (C) + COC(OC)C(Cl)P(C)C
Broken: H-C in COC(CP(C)C)OC 402.4, C-Cl in chloromethane (CCl) 349.7
Formed: H-C in methane (C) 438.0, C-Cl in COC(OC)C(Cl)P(C)C 325.6
ΔH = 752.1 - 763.6 = -11.5 kJ/mol

Nc1ocnc1C(=O)O + chlorine (ClCl) → Nc1oc(Cl)nc1C(=O)O + hydrogen chloride (Cl)
Broken: C-H in Nc1ocnc1C(=O)O 502.0, Cl-Cl in chlorine (ClCl) 242.0
Formed: C-Cl in Nc1oc(Cl)nc1C(=O)O 417.1, H-Cl in hydrogen chloride (Cl) 431.1
ΔH = 744.0 - 848.2 = -104.2 kJ/mol

CC(=O)NC1=NOCC1 + chloromethane (CCl) → N-methylacetamide (CNC(C)=O) + ClC1=NOCC1
Broken: N-C in CC(=O)NC1=NOCC1 473.0, C-Cl in chloromethane (CCl) 349.7
Formed: N-C in N-methylacetamide (CNC(C)=O) 394.4, C-Cl in ClC1=NOCC1 399.5
ΔH = 822.7 - 793.9 = 28.8 kJ/mol